# Reaction thermochemistry, calculated (isolated molecules, 298.15 K, from a machine-learned potential, ±0.02 eV)

| reaction | reaction enthalpy (eV) |
| --- | --- |
| C=CN(C)CP(C)C + Cl -> CC(Cl)N(C)CP(C)C | -0.787 |
| C=CN(C)CP(C)C + O -> CC(O)N(C)CP(C)C | -0.532 |
| O=CCC=C[N+](=O)[O-] + CN -> CN=CCC=C[N+](=O)[O-] + O | -0.247 |
| O=CCC=C[N+](=O)[O-] + Br -> O=CCCC(Br)[N+](=O)[O-] | -0.652 |
| CC(=O)c1cc[nH]c1 + C#N -> CC(O)(C#N)c1cc[nH]c1 | -0.317 |
| CC(=O)c1cc[nH]c1 + O -> CC(O)(O)c1cc[nH]c1 | -0.029 |
| C=CC(C)CF + C=CC=C -> CC(CF)C1CC=CCC1 | -1.661 |
| C=CC(C)CF + O -> CC(O)C(C)CF | -0.534 |
| CC(=O)CO[N+](=O)[O-] + NO -> CC(CO[N+](=O)[O-])=NO + O | -0.488 |
| CC(=O)CO[N+](=O)[O-] + ClCl -> CC(=O)C(Cl)O[N+](=O)[O-] + Cl | -1.142 |
| C#CC1=CCCC1 + Br -> C#CC1(Br)CCCC1 | -0.484 |
| C#CC1=CCCC1 + Br -> C#CC1CCCC1Br | -0.526 |
| [SiH3]C1CS1 + ClCl -> [SiH3]C1(Cl)CS1 + Cl | -1.192 |
| [SiH3]C1CS1 + ClCl -> [SiH3]C1SC1Cl + Cl | -1.168 |
| O=[N+]([O-])CP + ClCl -> O=[N+]([O-])C(P)Cl + Cl | -0.979 |
| O=[N+]([O-])CP + 3 [H][H] -> NCP + 2 O | -4.475 |
| C=C([SiH3])C1CC1 + BrBr -> [SiH3]C(Br)(CBr)C1CC1 | -1.205 |
| C=C([SiH3])C1CC1 + C -> C=C[SiH3] + CC1CC1 | 0.223 |
| Oc1ccoc1 + O[N+](=O)[O-] -> O=[N+]([O-])c1cocc1O + O | -1.316 |
| Oc1ccoc1 + O[N+](=O)[O-] -> O=[N+]([O-])c1cc(O)co1 + O | -1.097 |
| CS(=O)C1CC(=O)N1 + ClCl -> CS(=O)C1(Cl)CC(=O)N1 + Cl | -1.316 |
| CS(=O)C1CC(=O)N1 + ClCl -> O=C1CC(S(=O)CCl)N1 + Cl | -1.058 |
| COCC(=O)CCl + CN -> CN=C(CCl)COC + O | -0.093 |
| COCC(=O)CCl + ClCl -> COCC(=O)C(Cl)Cl + Cl | -1.055 |